# Reaction thermochemistry, calculated (gas phase, 298.15 K, machine-learned potential, ±2 kJ/mol)

reaction: reaction enthalpy (kJ/mol), Gibbs energy of reaction (kJ/mol)
CSCNCCS ⇌ CSCN=CCS + hydrogen ([H][H]): 93.3, 55.0
CC=NCSC + methanethiol (CS) ⇌ CSCN=CCS + methane (C): -13.0, -3.3
CSC(Cl)N=CCS + hydrogen chloride (Cl) ⇌ CSCN=CCS + chlorine (ClCl): 124.9, 122.1
SCC=NCSCCl + hydrogen chloride (Cl) ⇌ CSCN=CCS + chlorine (ClCl): 115.9, 112.4